## Tautomers (computed, gas phase, 298.15 K, ±1.7 to 4 kJ/mol)

tautomer A: tautomer B; ΔH (A to B) (kJ/mol); ΔG (A to B) (kJ/mol)
CC(CO)C1CCSC1NC(=O)N(c1cnno1)C(C)C: CC(CO)C1CCSC1N=C(O)N(c1cnno1)C(C)C; 67.4; 68.9
O=C1CCC(S)CC1F: OC1=CCC(S)CC1F; 31.3; 31.4
O=C1CCC(S)CC1F: OC1=C(F)CC(S)CC1; 28.4; 29.7